**Geometry and vibrations, computed (isolated molecules, Å, at the energy minimum)**

O=C(c1cnoc1C[C@H]1CCC[C@H]2CCCC[C@@H]21)[C@H]1CS1, C17H23NO2S

Frequencies (harmonic, cm-1): 16, 22, 30, 47, 66, 79, 130, 137, 156, 168, 174, 196, 257, 279, 284, 307, 319, 340, 360, 397, 404, 414, 442, 463, 497, 509, 530, 561, 613, 641, 670, 691, 738, 763, 788, 808, 826, 839, 850, 862, 884, 888, 904, 906, 935, 937, 940, 948, 969, 977, 1000, 1011, 1025, 1047, 1062, 1079, 1081, 1084, 1095, 1104, 1119, 1128, 1147, 1166, 1170, 1173, 1195, 1204, 1222, 1250, 1254, 1264, 1283, 1303, 1309, 1318, 1321, 1331, 1340, 1352, 1372, 1377, 1380, 1383, 1387, 1390, 1394, 1398, 1401, 1408, 1430, 1470, 1474, 1484, 1488, 1489, 1493, 1494, 1502, 1506, 1528, 1634, 1728, 2959, 2975, 3005, 3006, 3011, 3014, 3018, 3020, 3021, 3023, 3057, 3058, 3063, 3067, 3073, 3076, 3077, 3082, 3131, 3145, 3166, 3244, 3247
Zero-point energy: 990 kJ/mol
Entropy at 298.15 K (vibrations below 60 cm^-1 counted as 60): 594.2 J/(mol K)
Rotational constants (GHz): 0.458, 0.155, 0.131

44
C17H23NO2S
O 1.58 2.27 0.38
C 0.79 3.19 0.47
C -0.47 3.21 -0.26
C -1.47 4.22 -0.33
N -2.46 3.89 -1.11
O -2.14 2.61 -1.58
C -0.96 2.22 -1.08
C -0.46 0.88 -1.45
C -0.64 -0.14 -0.31
C -2.12 -0.26 0.06
C -2.34 -1.26 1.19
C -1.75 -2.62 0.83
C -0.28 -2.51 0.47
C 0.31 -3.88 0.13
C 1.79 -3.79 -0.21
C 2.01 -2.81 -1.36
C 1.43 -1.44 -1.04
C -0.05 -1.51 -0.68
C 1.08 4.39 1.32
C 2.43 4.50 1.93
S 2.16 5.62 0.53
H -1.49 5.19 0.15
H 0.60 0.99 -1.68
H -0.99 0.54 -2.34
H -0.09 0.24 0.56
H -2.52 0.71 0.34
H -2.68 -0.59 -0.82
H -3.40 -1.35 1.41
H -1.85 -0.89 2.10
H -1.88 -3.32 1.65
H -2.29 -3.03 -0.03
H 0.26 -2.12 1.34
H -0.24 -4.29 -0.72
H 0.15 -4.55 0.97
H 2.34 -3.45 0.67
H 2.18 -4.77 -0.47
H 1.53 -3.20 -2.26
H 3.08 -2.72 -1.58
H 1.98 -1.00 -0.19
H 1.60 -0.78 -1.89
H -0.60 -1.88 -1.56
H 0.24 4.82 1.86
H 2.51 4.98 2.89
H 3.11 3.69 1.73

O=C(c1cnon1)[C@H]1N[C@]2(C(F)(F)F)CSC[C@H]2CS1, C10H10F3N3O2S2

Frequencies (harmonic, cm-1): 27, 47, 49, 55, 91, 98, 110, 147, 197, 203, 217, 228, 242, 270, 285, 302, 339, 364, 379, 465, 484, 502, 528, 561, 567, 594, 612, 640, 642, 676, 710, 724, 747, 771, 793, 811, 851, 856, 864, 898, 902, 940, 943, 997, 1020, 1036, 1073, 1075, 1090, 1123, 1146, 1150, 1162, 1186, 1202, 1210, 1222, 1228, 1252, 1261, 1270, 1304, 1317, 1366, 1379, 1404, 1455, 1468, 1499, 1501, 1508, 1528, 1584, 1762, 3036, 3069, 3076, 3083, 3086, 3125, 3132, 3144, 3285, 3539
Zero-point energy: 551 kJ/mol
Entropy at 298.15 K (vibrations below 60 cm^-1 counted as 60): 567.4 J/(mol K)
Rotational constants (GHz): 0.621, 0.166, 0.156

30
C10H10F3N3O2S2
O 0.24 -3.05 -0.39
C -0.71 -2.31 -0.25
C -2.08 -2.86 -0.32
C -2.50 -4.15 -0.72
N -3.79 -4.24 -0.60
O -4.19 -3.01 -0.11
N -3.14 -2.18 0.05
C -0.55 -0.83 -0.03
N 0.75 -0.58 0.51
C 1.25 0.79 0.50
C 2.46 0.85 -0.44
F 3.09 2.03 -0.40
F 2.15 0.61 -1.72
F 3.35 -0.08 -0.08
C 1.71 1.23 1.91
S 1.46 3.03 2.07
C 0.60 3.18 0.48
C 0.12 1.78 0.15
C -0.48 1.65 -1.25
S -0.91 -0.07 -1.67
H -1.91 -4.98 -1.09
H -1.34 -0.50 0.66
H 1.41 -1.25 0.15
H 1.09 0.70 2.63
H 2.75 0.98 2.09
H -0.24 3.86 0.59
H 1.27 3.57 -0.28
H -0.67 1.54 0.87
H -1.38 2.26 -1.31
H 0.22 2.00 -2.01

O=C(c1cnon1)[C@H]1N[C@@]2(C(F)(F)F)CSC[C@H]2CS1, C10H10F3N3O2S2

Frequencies (harmonic, cm-1): 32, 40, 49, 70, 75, 108, 127, 163, 173, 192, 212, 233, 252, 292, 317, 324, 349, 375, 410, 420, 486, 505, 551, 562, 586, 603, 626, 641, 680, 701, 722, 751, 764, 778, 786, 794, 824, 862, 873, 902, 929, 941, 946, 966, 997, 1028, 1036, 1058, 1072, 1107, 1122, 1160, 1182, 1196, 1205, 1223, 1227, 1237, 1248, 1271, 1275, 1281, 1326, 1338, 1358, 1392, 1457, 1470, 1473, 1475, 1488, 1537, 1586, 1751, 3055, 3058, 3077, 3079, 3116, 3117, 3122, 3151, 3287, 3494
Zero-point energy: 551 kJ/mol
Entropy at 298.15 K (vibrations below 60 cm^-1 counted as 60): 563.0 J/(mol K)
Rotational constants (GHz): 0.557, 0.182, 0.164

30
C10H10F3N3O2S2
O -0.87 1.38 -2.12
C -1.37 0.34 -1.74
C -2.67 -0.10 -2.28
C -3.53 0.59 -3.18
N -4.56 -0.17 -3.43
O -4.36 -1.32 -2.70
N -3.20 -1.26 -2.01
C -0.72 -0.53 -0.69
N 0.67 -0.20 -0.63
C 1.43 -0.41 0.59
C 1.64 -1.90 0.81
F 0.49 -2.57 0.91
F 2.33 -2.45 -0.19
F 2.33 -2.13 1.94
C 2.82 0.23 0.36
S 2.70 1.92 0.97
C 1.84 1.26 2.42
C 0.81 0.27 1.87
C -0.49 0.99 1.53
S -1.71 -0.14 0.84
H -3.41 1.56 -3.62
H -0.90 -1.58 -0.89
H 0.80 0.75 -0.95
H 3.08 0.21 -0.69
H 3.58 -0.30 0.93
H 1.37 2.08 2.97
H 2.56 0.77 3.07
H 0.59 -0.49 2.62
H -0.94 1.39 2.44
H -0.31 1.82 0.85

O=C(c1cnon1)[C@H]1N[C@@]2(C(F)(F)F)CSC[C@@H]2CS1, C10H10F3N3O2S2

Frequencies (harmonic, cm-1): 26, 42, 50, 55, 86, 106, 130, 159, 193, 204, 225, 245, 256, 272, 294, 315, 336, 368, 385, 462, 487, 504, 527, 564, 569, 598, 622, 642, 650, 674, 716, 720, 752, 768, 781, 812, 838, 859, 877, 897, 903, 939, 943, 992, 1017, 1032, 1070, 1090, 1100, 1118, 1150, 1155, 1167, 1174, 1201, 1205, 1210, 1234, 1243, 1264, 1266, 1303, 1322, 1354, 1374, 1411, 1456, 1468, 1486, 1496, 1507, 1522, 1584, 1760, 3021, 3070, 3071, 3079, 3130, 3132, 3135, 3141, 3286, 3522
Zero-point energy: 551 kJ/mol
Entropy at 298.15 K (vibrations below 60 cm^-1 counted as 60): 563.1 J/(mol K)
Rotational constants (GHz): 0.663, 0.164, 0.159

30
C10H10F3N3O2S2
O -0.85 2.24 1.84
C -0.19 1.25 2.07
C 0.42 1.04 3.40
C 0.47 1.95 4.49
N 1.07 1.37 5.49
O 1.39 0.11 5.04
N 0.98 -0.08 3.76
C 0.06 0.19 1.01
N -0.98 0.29 0.02
C -0.79 -0.41 -1.24
C -1.00 -1.91 -0.95
F -2.19 -2.13 -0.39
F -0.94 -2.66 -2.05
F -0.08 -2.40 -0.10
C -1.86 0.03 -2.25
S -1.19 -0.22 -3.92
C 0.50 -0.58 -3.35
C 0.54 -0.06 -1.92
C 1.78 -0.39 -1.11
S 1.79 0.56 0.43
H 0.11 2.96 4.56
H 0.08 -0.79 1.47
H -1.19 1.27 -0.14
H -2.79 -0.53 -2.13
H -2.07 1.08 -2.09
H 0.70 -1.65 -3.40
H 1.21 -0.05 -3.98
H 0.50 1.04 -1.99
H 1.88 -1.45 -0.92
H 2.67 -0.05 -1.64

O=C(c1cnsc1)[C@H]1CC[C@]23CCS[C@@H]2NCC[C@@H]13, C14H18N2OS2

Frequencies (harmonic, cm-1): 27, 47, 67, 108, 125, 144, 153, 175, 193, 214, 225, 254, 269, 298, 333, 392, 444, 455, 483, 501, 521, 544, 569, 594, 613, 656, 686, 688, 704, 734, 776, 793, 804, 813, 819, 856, 867, 872, 879, 902, 914, 933, 936, 960, 967, 992, 1003, 1008, 1039, 1054, 1060, 1094, 1104, 1152, 1164, 1176, 1183, 1197, 1206, 1222, 1243, 1249, 1253, 1258, 1280, 1286, 1299, 1309, 1315, 1337, 1346, 1355, 1374, 1382, 1407, 1411, 1423, 1459, 1486, 1491, 1496, 1499, 1508, 1512, 1519, 1551, 1732, 2945, 3018, 3033, 3048, 3049, 3058, 3059, 3064, 3078, 3094, 3102, 3111, 3115, 3118, 3133, 3222, 3242, 3514
Zero-point energy: 806 kJ/mol
Entropy at 298.15 K (vibrations below 60 cm^-1 counted as 60): 536.7 J/(mol K)
Rotational constants (GHz): 0.761, 0.167, 0.158

37
C14H18N2OS2
O -2.02 1.05 0.05
C -1.75 0.19 0.87
C -2.84 -0.58 1.52
C -4.22 -0.42 1.19
N -5.08 -1.15 1.86
S -4.26 -2.07 2.95
C -2.72 -1.51 2.53
C -0.33 -0.14 1.27
C 0.10 -1.60 0.87
C 1.25 -1.46 -0.17
C 0.98 -0.08 -0.76
C -0.07 -0.24 -1.86
C 0.72 -0.80 -3.08
S 2.50 -0.35 -2.91
C 2.04 0.72 -1.52
N 3.03 1.37 -0.71
C 2.35 2.46 0.03
C 0.85 2.18 0.40
C 0.74 0.68 0.55
H -4.58 0.26 0.43
H -1.82 -1.86 3.01
H -0.28 -0.01 2.35
H 0.42 -2.16 1.75
H -0.74 -2.14 0.44
H 1.22 -2.27 -0.90
H 2.22 -1.50 0.32
H -0.87 -0.93 -1.60
H -0.53 0.71 -2.11
H 0.66 -1.89 -3.12
H 0.34 -0.41 -4.01
H 1.50 1.55 -1.99
H 3.45 0.71 -0.07
H 2.92 2.64 0.94
H 2.41 3.36 -0.57
H 0.18 2.55 -0.37
H 0.61 2.70 1.32
H 1.63 0.42 1.13

O=C(c1cocn1)[C@H](NO)[C@@H]1CCSS1, C8H10N2O3S2

Frequencies (harmonic, cm-1): 31, 50, 59, 64, 121, 132, 167, 173, 210, 244, 275, 291, 303, 349, 409, 439, 489, 521, 526, 609, 620, 646, 679, 703, 711, 821, 851, 858, 869, 893, 928, 940, 944, 984, 1015, 1049, 1054, 1078, 1096, 1136, 1153, 1168, 1192, 1242, 1256, 1276, 1296, 1309, 1344, 1345, 1359, 1381, 1402, 1466, 1485, 1554, 1559, 1616, 1752, 3014, 3043, 3058, 3085, 3106, 3125, 3289, 3312, 3521, 3777
Zero-point energy: 489 kJ/mol
Entropy at 298.15 K (vibrations below 60 cm^-1 counted as 60): 506.3 J/(mol K)
Rotational constants (GHz): 1.381, 0.255, 0.248

25
C8H10N2O3S2
O 2.10 0.36 0.74
C 1.02 -0.15 0.94
C 0.83 -1.13 2.02
C 1.78 -1.67 2.82
O 1.17 -2.53 3.68
C -0.14 -2.46 3.34
N -0.41 -1.66 2.37
C -0.22 0.21 0.12
N -0.81 -0.96 -0.52
O 0.24 -1.88 -0.87
C 0.09 1.33 -0.88
C -1.19 1.85 -1.54
C -0.91 2.36 -2.95
S -0.03 1.02 -3.78
S 1.29 0.84 -2.20
H 2.84 -1.55 2.90
H -0.81 -3.08 3.91
H -0.97 0.59 0.81
H -1.29 -1.48 0.20
H 0.48 -1.59 -1.76
H 0.60 2.13 -0.35
H -1.91 1.03 -1.61
H -1.62 2.64 -0.92
H -0.30 3.26 -2.94
H -1.83 2.55 -3.50